## Calculated heats of reaction (gas phase, 298.15 K, ±3 kJ/mol)

reaction: ΔH (kJ/mol), Gibbs energy of reaction (kJ/mol)
- N#CCC(=C[SiH3])C1CC1 + Cl -> N#CCC(C([SiH3])Cl)C1CC1: -55.8, -8.8
- N#CCC(=Cc1cccs1)C1CC1 + Br -> N#CCC(C1CC1)C(Br)c1cccs1: -59.5, -12.6